# Computed conformers of CC#C[C@@H]1C[C@@H]1N (isolated molecules, atoms numbered as in the SMILES, hydrogens last, ±0.004 eV)

conformer	shape	energy above the lowest (eV)
1	C5-C6-N7-H15 -33°	0.000
2	C5-C6-N7-H15 -147°	0.025